Computed isomers (isolated molecules, 298.15 K):

**C10H14 (±0.8 kJ/mol)**

| isomer | enthalpy above the lowest of these (kJ/mol) |
| --- | --- |
| CC#C[C@H]1CC[C@H]1C1CC1 | 4.4 |
| CC#C[C@H]1CC[C@@H]1C1CC1 | 0.0 |

**C7H15N3O (±2 kJ/mol)**

| isomer | enthalpy above the lowest of these (kJ/mol) |
| --- | --- |
| COC[C@](N)(C#N)CN(C)C | 52.5 |
| CN(C)[C@](N)(C#N)CCCO | 0.0 |

**C4H7NO3 (±0.8 kJ/mol)**

| isomer | enthalpy above the lowest of these (kJ/mol) |
| --- | --- |
| C/N=C(/O)CC(=O)O | 9.3 |
| C/N=C(\O)CC(=O)O | 0.0 |

**C12H13NO2 (±1 kJ/mol)**

| isomer | enthalpy above the lowest of these (kJ/mol) |
| --- | --- |
| C=CCCC(=O)/N=C\Oc1ccccc1 | 9.1 |
| C=CCCC(=O)/N=C/Oc1ccccc1 | 0.0 |